Geometry and vibrations (calculated, gas phase, Å, at the energy minimum):

CP(C)[C@H]1CC[C@@H](C2CC2)C1=O, C10H17OP:

Frequencies (harmonic, cm-1): 34, 46, 76, 129, 151, 171, 185, 203, 216, 230, 263, 281, 313, 351, 452, 521, 547, 597, 643, 690, 711, 731, 786, 800, 828, 841, 850, 875, 888, 916, 928, 947, 970, 978, 1020, 1040, 1054, 1062, 1078, 1100, 1140, 1160, 1187, 1192, 1202, 1229, 1246, 1261, 1302, 1317, 1319, 1333, 1342, 1375, 1412, 1464, 1465, 1474, 1475, 1480, 1499, 1510, 1524, 1780, 3002, 3026, 3029, 3042, 3061, 3063, 3097, 3114, 3115, 3117, 3130, 3143, 3144, 3148, 3176, 3228, 3241
Zero-point energy: 6.823 eV
Entropy at 298.15 K (vibrations below 60 cm^-1 counted as 60): 477.3 J/(mol K)
Rotational constants (GHz): 1.339, 0.554, 0.520

29
CP(C)[C@H]1CC[C@@H](C2CC2)C1=O
C 2.087 -2.072 -0.872
P 1.204 -1.363 0.568
C 1.002 -2.894 1.564
C -0.522 -1.272 -0.136
C -1.513 -0.752 0.913
C -1.372 0.775 0.840
C -1.203 1.065 -0.652
C -0.450 2.307 -1.056
C 0.811 2.711 -0.348
C -0.444 3.528 -0.185
C -0.548 -0.197 -1.208
O -0.122 -0.315 -2.333
H 1.594 -2.971 -1.246
H 2.130 -1.339 -1.675
H 3.103 -2.321 -0.569
H 0.352 -2.711 2.418
H 1.978 -3.190 1.948
H 0.594 -3.712 0.968
H -0.777 -2.242 -0.566
H -1.324 -1.136 1.914
H -2.527 -1.046 0.635
H -0.481 1.081 1.391
H -2.227 1.290 1.272
H -2.199 1.096 -1.111
H -0.453 2.480 -2.123
H 1.608 3.120 -0.949
H 1.141 2.116 0.492
H -0.488 4.495 -0.662
H -0.952 3.468 0.767

CP(C)[C@H]1CC[C@@H](C=O)C1=O, C8H13O2P:

Frequencies (harmonic, cm-1): 59, 66, 98, 137, 158, 194, 214, 222, 246, 264, 274, 317, 332, 480, 516, 576, 647, 654, 687, 712, 727, 793, 832, 875, 879, 908, 938, 950, 960, 973, 1033, 1062, 1096, 1157, 1173, 1188, 1216, 1233, 1277, 1310, 1319, 1334, 1344, 1359, 1411, 1465, 1473, 1481, 1487, 1503, 1516, 1759, 1781, 2970, 3026, 3028, 3031, 3045, 3078, 3084, 3107, 3112, 3123, 3127, 3128, 3139
Zero-point energy: 5.372 eV
Entropy at 298.15 K (vibrations below 60 cm^-1 counted as 60): 454.2 J/(mol K)
Rotational constants (GHz): 1.398, 0.754, 0.717

24
CP(C)[C@H]1CC[C@@H](C=O)C1=O
C -1.209 -0.339 -2.670
P -1.319 -0.963 -0.950
C 0.338 -1.761 -0.863
C -1.089 0.661 -0.038
C -1.354 0.553 1.467
C 0.008 0.194 2.081
C 1.022 0.931 1.217
C 2.356 0.254 1.023
O 2.675 -0.769 1.576
C 0.329 1.159 -0.136
O 0.867 1.649 -1.101
H -0.329 0.288 -2.815
H -2.104 0.233 -2.916
H -1.159 -1.195 -3.343
H 0.589 -2.061 0.152
H 0.280 -2.667 -1.468
H 1.133 -1.133 -1.266
H -1.762 1.347 -0.553
H -1.688 1.520 1.847
H -2.122 -0.181 1.703
H 0.077 0.465 3.131
H 0.194 -0.878 2.015
H 1.235 1.937 1.595
H 3.031 0.756 0.312

CP(C)[C@H]1CC[C@@H](CC#N)C1=O, C9H14NOP:

Frequencies (harmonic, cm-1): 29, 47, 65, 114, 142, 164, 187, 206, 216, 231, 249, 281, 305, 355, 376, 430, 539, 590, 604, 636, 693, 719, 732, 827, 838, 848, 878, 897, 923, 939, 948, 971, 988, 1033, 1064, 1103, 1148, 1159, 1194, 1212, 1256, 1266, 1291, 1319, 1327, 1334, 1345, 1353, 1386, 1465, 1465, 1475, 1478, 1481, 1499, 1510, 1780, 2297, 3022, 3027, 3030, 3046, 3053, 3062, 3065, 3108, 3115, 3116, 3116, 3124, 3133, 3146
Zero-point energy: 5.850 eV
Entropy at 298.15 K (vibrations below 60 cm^-1 counted as 60): 482.6 J/(mol K)
Rotational constants (GHz): 1.656, 0.452, 0.406

26
CP(C)[C@H]1CC[C@@H](CC#N)C1=O
C 3.020 0.853 -0.658
P 1.487 0.999 0.343
C 1.138 2.776 0.069
C 0.292 0.251 -0.884
C 0.467 -1.273 -0.962
C -0.398 -1.810 0.185
C -1.638 -0.923 0.140
C -2.432 -0.783 1.432
C -3.030 -2.056 1.831
N -3.484 -3.080 2.116
C -1.112 0.427 -0.339
O -1.731 1.462 -0.272
H 2.883 1.254 -1.664
H 3.341 -0.185 -0.724
H 3.811 1.413 -0.160
H 1.869 3.362 0.624
H 1.195 3.040 -0.988
H 0.144 3.018 0.438
H 0.399 0.774 -1.836
H 0.087 -1.639 -1.917
H 1.505 -1.591 -0.880
H -0.629 -2.868 0.084
H 0.119 -1.665 1.136
H -2.305 -1.276 -0.654
H -3.218 -0.040 1.304
H -1.780 -0.437 2.235

CP(C)[C@H]1CC[C@H](CF)C1=O, C8H14FOP:

Frequencies (harmonic, cm-1): 29, 66, 93, 123, 140, 194, 201, 220, 232, 248, 269, 276, 315, 433, 519, 539, 592, 683, 700, 731, 741, 814, 833, 871, 888, 912, 921, 961, 971, 982, 995, 1035, 1092, 1118, 1146, 1171, 1194, 1224, 1262, 1296, 1310, 1316, 1330, 1334, 1346, 1379, 1420, 1466, 1469, 1476, 1485, 1499, 1509, 1512, 1789, 3004, 3021, 3023, 3026, 3030, 3062, 3067, 3111, 3111, 3112, 3119, 3126, 3126, 3145
Zero-point energy: 5.688 eV
Entropy at 298.15 K (vibrations below 60 cm^-1 counted as 60): 462.4 J/(mol K)
Rotational constants (GHz): 1.835, 0.570, 0.484

25
CP(C)[C@H]1CC[C@H](CF)C1=O
C 0.617 -0.478 2.949
P -0.861 -0.431 1.865
C -1.254 -2.226 1.830
C -0.036 -0.310 0.213
C -0.960 -0.601 -0.976
C -0.356 0.196 -2.140
C 0.098 1.499 -1.488
C 1.201 2.257 -2.181
F 2.289 1.414 -2.374
C 0.496 1.087 -0.070
O 1.131 1.777 0.689
H 0.301 -0.673 3.974
H 1.114 0.489 2.912
H 1.319 -1.254 2.640
H -0.389 -2.828 1.545
H -1.583 -2.532 2.823
H -2.070 -2.420 1.135
H 0.831 -0.982 0.192
H -1.965 -0.228 -0.756
H -1.042 -1.664 -1.191
H 0.514 -0.329 -2.537
H -1.061 0.352 -2.954
H -0.756 2.177 -1.375
H 1.534 3.090 -1.565
H 0.888 2.615 -3.161